Conformers (computed, isolated molecules, atoms numbered as in the SMILES, hydrogens last, ±0.1 kcal/mol)

**COC(=O)[C@H]1CCC[C@@H]1C(=O)OO**

{"conformer": "1", "shape": "C1-O2-C3-O4 0°; O2-C3-C5-C6 73°; C8-C9-C10-O11 -87°; C9-C10-O12-O13 -176°; C10-O12-O13-H25 -2°; hydrogen bond O13-H···O11 1.84 Å", "delta_e_kcal_per_mol": 0.00}
{"conformer": "2", "shape": "C1-O2-C3-O4 0°; O2-C3-C5-C6 83°; C8-C9-C10-O11 -19°; C9-C10-O12-O13 176°; C10-O12-O13-H25 2°; hydrogen bond O13-H···O11 1.84 Å", "delta_e_kcal_per_mol": 0.24}
{"conformer": "3", "shape": "C1-O2-C3-O4 0°; O2-C3-C5-C6 -180°; C8-C9-C10-O11 -77°; C9-C10-O12-O13 -176°; C10-O12-O13-H25 -2°; hydrogen bond O13-H···O11 1.84 Å", "delta_e_kcal_per_mol": 0.26}
{"conformer": "4", "shape": "C1-O2-C3-O4 0°; O2-C3-C5-C6 -78°; C8-C9-C10-O11 -78°; C9-C10-O12-O13 -176°; C10-O12-O13-H25 -2°; hydrogen bond O13-H···O11 1.84 Å", "delta_e_kcal_per_mol": 1.36}

**C=Cc1nc(C(F)(F)F)no1**

{"conformer": "1", "shape": "C1-C2-C3-N4 0°; N4-C5-C6-F7 -1°", "delta_e_kcal_per_mol": 0.00}
{"conformer": "2", "shape": "C1-C2-C3-N4 179°; N4-C5-C6-F7 0°", "delta_e_kcal_per_mol": 0.04}

**N[C@H]1N[C@H]1Br**

{"conformer": "1", "shape": "H6-N1-C2-N3 76°", "delta_e_kcal_per_mol": 0.00}
{"conformer": "2", "shape": "H6-N1-C2-N3 -49°", "delta_e_kcal_per_mol": 0.95}
{"conformer": "3", "shape": "H6-N1-C2-N3 119°", "delta_e_kcal_per_mol": 1.43}

**CNc1ccnnc1[P@](CO)CN(C)C**

{"conformer": "1", "shape": "C1-N2-C3-C4 5°; N7-C8-P9-C10 -13°; C8-P9-C10-O11 -52°; P9-C10-O11-H24 68°; C8-P9-C12-N13 -91°; hydrogen bond N2-H···N13 1.94 Å; hydrogen bond O11-H···N7 2.04 Å", "delta_e_kcal_per_mol": 0.00}
{"conformer": "2", "shape": "C1-N2-C3-C4 -11°; N7-C8-P9-C10 10°; C8-P9-C10-O11 -55°; P9-C10-O11-H24 61°; C8-P9-C12-N13 -175°; hydrogen bond O11-H···N7 1.96 Å", "delta_e_kcal_per_mol": 2.69}
{"conformer": "3", "shape": "C1-N2-C3-C4 6°; N7-C8-P9-C10 58°; C8-P9-C10-O11 -171°; P9-C10-O11-H24 53°; C8-P9-C12-N13 164°; hydrogen bond O11-H···N13 1.98 Å", "delta_e_kcal_per_mol": 4.65}
{"conformer": "4", "shape": "C1-N2-C3-C4 -13°; N7-C8-P9-C10 -2°; C8-P9-C10-O11 64°; P9-C10-O11-H24 -72°; C8-P9-C12-N13 -180°; hydrogen bond O11-H···N7 2.08 Å", "delta_e_kcal_per_mol": 5.47}

**N#C[C@H](Cc1ccco1)c1ccco1**

{"conformer": "1", "shape": "C2-C3-C4-C5 65°; C3-C4-C5-C6 -109°; C2-C3-C10-C11 7°", "delta_e_kcal_per_mol": 0.00}
{"conformer": "2", "shape": "C2-C3-C4-C5 178°; C3-C4-C5-C6 114°; C2-C3-C10-C11 -118°", "delta_e_kcal_per_mol": 0.06}
{"conformer": "3", "shape": "C2-C3-C4-C5 -62°; C3-C4-C5-C6 -87°; C2-C3-C10-C11 4°", "delta_e_kcal_per_mol": 0.65}
{"conformer": "4", "shape": "C2-C3-C4-C5 61°; C3-C4-C5-C6 -112°; C2-C3-C10-C11 -118°", "delta_e_kcal_per_mol": 0.71}